Vibrations (computed, isolated molecules, harmonic):

C[Si](C)(C)C[C@H](C=O)CF, C7H15FOSi:

Frequencies (harmonic, cm-1): 37, 68, 82, 108, 122, 146, 159, 170, 172, 197, 209, 210, 233, 268, 314, 378, 412, 608, 672, 681, 687, 691, 702, 715, 773, 808, 860, 869, 872, 882, 923, 1031, 1058, 1068, 1152, 1196, 1229, 1287, 1289, 1294, 1296, 1313, 1346, 1413, 1436, 1457, 1459, 1463, 1465, 1471, 1476, 1483, 1519, 1772, 2921, 2998, 3018, 3025, 3028, 3030, 3047, 3074, 3104, 3105, 3107, 3110, 3125, 3137, 3138
Zero-point energy: 544.1 kJ/mol
Entropy at 298.15 K (vibrations below 60 cm^-1 counted as 60): 493.8 J/(mol K)
Rotational constants (GHz): 1.639, 0.668, 0.574

C[Si](C)(C)C[C@H](C=O)[N+](=O)[O-], C6H13NO3Si:

Frequencies (harmonic, cm-1): 37, 52, 66, 76, 103, 149, 157, 167, 177, 195, 199, 215, 232, 251, 286, 329, 454, 512, 607, 644, 682, 686, 708, 711, 729, 758, 777, 830, 870, 875, 878, 943, 961, 1058, 1091, 1190, 1221, 1293, 1295, 1297, 1304, 1333, 1389, 1406, 1445, 1457, 1461, 1462, 1472, 1474, 1479, 1609, 1784, 2979, 3026, 3029, 3030, 3032, 3085, 3109, 3110, 3111, 3113, 3114, 3120, 3141
Zero-point energy: 495.5 kJ/mol
Entropy at 298.15 K (vibrations below 60 cm^-1 counted as 60): 507.3 J/(mol K)
Rotational constants (GHz): 1.268, 0.660, 0.550

C[Si](C)(C)C[C@H](C=O)c1cccs1, C10H16OSSi:

Frequencies (harmonic, cm-1): 31, 55, 61, 61, 99, 132, 155, 168, 174, 179, 184, 201, 207, 227, 246, 273, 346, 400, 529, 555, 583, 606, 644, 665, 676, 681, 703, 709, 714, 747, 762, 795, 812, 841, 860, 864, 870, 886, 897, 915, 1014, 1047, 1068, 1101, 1161, 1192, 1226, 1256, 1285, 1289, 1296, 1303, 1330, 1394, 1411, 1451, 1457, 1460, 1461, 1470, 1472, 1478, 1480, 1575, 1779, 2922, 3006, 3023, 3024, 3025, 3026, 3069, 3104, 3105, 3107, 3108, 3110, 3114, 3203, 3224, 3254
Zero-point energy: 612.4 kJ/mol
Entropy at 298.15 K (vibrations below 60 cm^-1 counted as 60): 539.6 J/(mol K)
Rotational constants (GHz): 0.775, 0.490, 0.381

C[Si](C)(C)C[C@H](S)C=O, C6H14OSSi:

Frequencies (harmonic, cm-1): 14, 68, 76, 106, 150, 165, 169, 180, 190, 199, 225, 244, 278, 287, 320, 336, 513, 607, 664, 679, 691, 706, 710, 746, 789, 808, 867, 870, 874, 910, 998, 1007, 1107, 1176, 1212, 1253, 1291, 1293, 1300, 1334, 1406, 1453, 1458, 1461, 1462, 1473, 1473, 1480, 1771, 2692, 2932, 3014, 3027, 3028, 3028, 3061, 3103, 3106, 3110, 3112, 3112, 3114, 3120
Zero-point energy: 486.9 kJ/mol
Entropy at 298.15 K (vibrations below 60 cm^-1 counted as 60): 485.1 J/(mol K)
Rotational constants (GHz): 1.619, 0.676, 0.573

Cc1ccc([C@H](C=O)CC(C)C)cc1, C13H18O:

Frequencies (harmonic, cm-1): 8, 32, 45, 54, 61, 122, 134, 180, 207, 230, 252, 267, 301, 342, 372, 389, 414, 420, 464, 519, 551, 644, 674, 718, 735, 820, 831, 846, 854, 880, 930, 935, 962, 974, 986, 988, 1006, 1025, 1041, 1065, 1082, 1129, 1157, 1161, 1204, 1205, 1219, 1240, 1250, 1275, 1311, 1330, 1349, 1358, 1378, 1399, 1406, 1418, 1418, 1422, 1445, 1483, 1494, 1497, 1501, 1502, 1511, 1518, 1553, 1622, 1663, 1774, 2923, 3022, 3024, 3026, 3028, 3036, 3039, 3080, 3097, 3102, 3106, 3108, 3111, 3129, 3164, 3166, 3181, 3183
Zero-point energy: 730.2 kJ/mol
Entropy at 298.15 K (vibrations below 60 cm^-1 counted as 60): 518.3 J/(mol K)
Rotational constants (GHz): 0.933, 0.427, 0.354